Proton affinities of C#CCC(C(=O)O)c1ccc([N+](=O)[O-])cc1 (computed, isolated molecules, 298.15 K, machine-learned potential, ±3 kJ/mol):

| ion formed | atom | proton affinity (kJ/mol) |
| --- | --- | --- |
| C#CCC(C(O)=[OH+])c1ccc([N+](=O)[O-])cc1 | O | 798 |